**Computed tautomeric equilibria (isolated molecules, 298.15 K, ±1.8 kJ/mol)**

tautomer A	tautomer B	ΔH (A to B) (kJ/mol)	ΔG (A to B) (kJ/mol)	B at equilibrium (%)
OCc1ccnc(S)c1	OCc1cc[nH]c(=S)c1	4.0	5.9	8
Oc1ccnc(Br)c1	O=c1cc[nH]c(Br)c1	22.3	21.4	<1
Oc1ccnc(Br)c1	O=C1C=CN=C(Br)C1	71.2	67.6	<1
Oc1ccnc(C(F)(F)F)c1	O=C1C=CN=C(C(F)(F)F)C1	85.5	81.7	<1
Oc1ccnc(C(F)(F)F)c1	O=c1cc[nH]c(C(F)(F)F)c1	21.9	20.7	<1
Oc1ccnc(C2CC2)c1	O=c1cc[nH]c(C2CC2)c1	21.2	19.8	<1
Oc1ccnc(C2CC2)c1	O=C1C=CN=C(C2CC2)C1	71.9	68.2	<1
Oc1ccnc(F)c1	O=C1C=CN=C(F)C1	67.0	63.2	<1
Oc1ccnc(F)c1	O=c1cc[nH]c(F)c1	34.5	33.3	<1
Sc1cc(Cc2ccccc2)ccn1	S=c1cc(Cc2ccccc2)cc[nH]1	2.5	4.2	15
Sc1ccnc(Br)c1	S=C1C=CN=C(Br)C1	94.7	93.6	<1
Sc1ccnc(Br)c1	S=c1cc[nH]c(Br)c1	36.9	38.3	<1
Sc1ccnc(C2CC2)c1	S=C1C=CN=C(C2CC2)C1	95.5	94.4	<1
Sc1ccnc(C2CC2)c1	S=c1cc[nH]c(C2CC2)c1	33.9	35.0	<1